Calculated positions (Å), relaxed molecules. Atoms in the order of the SMILES, hydrogens last

28
C11H13NO3
C -3.512 -3.500 1.297
C -2.779 -2.423 0.557
O -3.272 -1.428 0.092
O -1.458 -2.697 0.491
C -0.654 -1.693 -0.133
C -0.362 -0.546 0.825
N 0.391 -1.139 1.974
O -0.253 -1.175 2.992
C 0.494 0.496 0.164
C 1.816 0.221 -0.190
C 2.588 1.189 -0.820
C 2.064 2.448 -1.116
C 2.915 3.495 -1.777
C 0.744 2.712 -0.761
C -0.032 1.751 -0.122
H -4.577 -3.390 1.131
H -3.297 -3.397 2.360
H -3.168 -4.480 0.980
H -1.158 -1.301 -1.014
H 0.267 -2.195 -0.418
H -1.295 -0.123 1.198
H 2.247 -0.744 0.040
H 3.612 0.962 -1.086
H 3.585 3.961 -1.054
H 3.531 3.061 -2.563
H 2.301 4.279 -2.216
H 0.316 3.681 -0.983
H -1.056 1.974 0.148

Bonds of each atom but hydrogen, with their lengths:
C1: C2 1.498, H16 1.083, H17 1.089, H18 1.086
C2: C1 1.498, O3 1.204, O4 1.351
O3: C2 1.204
O4: C2 1.351, C5 1.430
C5: O4 1.430, C6 1.523, H19 1.088, H20 1.087
C6: C5 1.523, N7 1.496, C9 1.502, H21 1.090
N7: C6 1.496, O8 1.205
O8: N7 1.205
C9: C6 1.502, C10 1.396, C15 1.391
C10: C9 1.396, C11 1.389, H22 1.082
C11: C10 1.389, C12 1.395, H23 1.082
C12: C11 1.395, C13 1.502, C14 1.392
C13: C12 1.502, H24 1.090, H25 1.089, H26 1.088
C14: C12 1.392, C15 1.391, H27 1.082
C15: C9 1.391, C14 1.391, H28 1.082

Double bonds: C2=O3, N7=O8
Aromatic bonds: C9:C10, C9:C15, C10:C11, C11:C12, C12:C14, C14:C15

C6 [C@@H]: H21, N7, C9 clockwise seen from C5

SMILES: CC(=O)OC[C@@H](N=O)c1ccc(C)cc1

---

21
C5H12O3Si
C 0.363 -0.540 -2.345
Si -0.327 0.161 -0.763
C 0.246 1.903 -0.465
C -2.183 0.019 -0.704
C 0.333 -0.906 0.677
O -0.142 -0.400 1.927
C 0.979 -0.474 2.791
O 1.937 -1.261 2.130
O 1.729 -0.775 0.755
H 1.451 -0.490 -2.349
H 0.074 -1.584 -2.473
H -0.004 0.015 -3.209
H -0.105 2.571 -1.254
H 1.334 1.953 -0.437
H -0.136 2.273 0.487
H -2.641 0.613 -1.495
H -2.506 -1.014 -0.832
H -2.564 0.376 0.254
H 0.075 -1.971 0.616
H 0.728 -0.997 3.711
H 1.357 0.533 2.976

Bonds of each atom but hydrogen, with their lengths:
C1: Si2 1.863, H10 1.089, H11 1.091, H12 1.091
Si2: C1 1.863, C3 1.858, C4 1.862, C5 1.910
C3: Si2 1.858, H13 1.092, H14 1.090, H15 1.090
C4: Si2 1.862, H16 1.090, H17 1.090, H18 1.091
C5: Si2 1.910, O6 1.430, O9 1.404, H19 1.098
O6: C5 1.430, C7 1.417
C7: O6 1.417, O8 1.405, H20 1.088, H21 1.091
O8: C7 1.405, O9 1.473
O9: C5 1.404, O8 1.473

SMILES: C[Si](C)(C)[C@@H]1OCOO1

---

20
C7H11NO
C 1.977 1.172 0.613
C 0.909 0.364 0.690
C 0.002 0.265 -0.448
C -1.121 -0.472 -0.490
C -2.020 -0.543 -1.659
C -1.694 0.261 -2.894
O -3.010 -1.251 -1.614
C 0.599 -0.451 1.918
N 1.645 -0.343 2.928
H 2.169 1.741 -0.287
H 2.650 1.288 1.449
H 0.279 0.856 -1.315
H -1.440 -1.074 0.351
H -0.724 -0.032 -3.296
H -1.649 1.323 -2.659
H -2.464 0.081 -3.637
H 0.405 -1.482 1.602
H -0.332 -0.081 2.352
H 1.344 -0.795 3.780
H 2.476 -0.829 2.619

Bonds of each atom but hydrogen, with their lengths:
C1: C2 1.341, H10 1.082, H11 1.079
C2: C1 1.341, C3 1.459, C8 1.506
C3: C2 1.459, C4 1.344, H12 1.085
C4: C3 1.344, C5 1.476, H13 1.082
C5: C4 1.476, C6 1.509, O7 1.218
C6: C5 1.509, H14 1.090, H15 1.089, H16 1.085
O7: C5 1.218
C8: C2 1.506, N9 1.458, H17 1.096, H18 1.092
N9: C8 1.458, H19 1.010, H20 1.011

Double bonds: C1=C2, C3=C4, C5=O7

C3=C4 E: C2 and C5 on opposite sides

SMILES: C=C(/C=C/C(C)=O)CN

---

17
C4H8O3S2
C 1.548 1.199 2.285
C 0.603 0.348 1.483
O 0.634 -0.857 1.462
S -0.592 1.311 0.576
C -1.580 -0.021 -0.096
S -1.223 -0.424 -1.800
C 0.441 -1.006 -1.768
O -1.271 0.786 -2.564
O -2.084 -1.521 -2.130
H 1.225 1.177 3.324
H 1.556 2.230 1.940
H 2.545 0.771 2.225
H -2.628 0.277 -0.105
H -1.440 -0.916 0.508
H 0.651 -1.325 -2.786
H 0.514 -1.838 -1.074
H 1.098 -0.190 -1.482

Bonds of each atom but hydrogen, with their lengths:
C1: C2 1.503, H10 1.088, H11 1.087, H12 1.087
C2: C1 1.503, O3 1.206, S4 1.783
O3: C2 1.206
S4: C2 1.783, C5 1.789
C5: S4 1.789, S6 1.787, H13 1.090, H14 1.089
S6: C5 1.787, C7 1.763, O8 1.432, O9 1.433
C7: S6 1.763, H15 1.087, H16 1.086, H17 1.086
O8: S6 1.432
O9: S6 1.433

Double bonds: C2=O3, S6=O8, S6=O9

SMILES: CC(=O)SCS(C)(=O)=O